Bond strengths, calculated (gas phase, 298.15 K, some bonds left out, ±0.4 kcal/mol)

**C=CCCOO**

bond,radicals formed,bond dissociation enthalpy (kcal/mol)
C-H,[CH]=CCCOO + [H] (hydrogen atom),111.6
C-H,C=[C]CCOO + [H] (hydrogen atom),108.3
C-C,[CH]=C (vinyl radical) + [CH2]COO,101.3
C-H,C=C[CH]COO + [H] (hydrogen atom),87.3
O-H,C=CCCO[O] + [H] (hydrogen atom),85.5
C-O,[CH2]CC=C + [O]O,70.6
O-O,C=CCC[O] + [OH] (hydroxyl radical),44.4

**C=CCOO**

bond,radicals formed,bond dissociation enthalpy (kcal/mol)
C-H,[CH]=CCOO + [H] (hydrogen atom),111.5
C-H,C=[C]COO + [H] (hydrogen atom),109.2
O-H,C=CCO[O] + [H] (hydrogen atom),85.9
C-O,[CH2]C=C (allyl radical) + [O]O,55.0
O-O,C=CC[O] + [OH] (hydroxyl radical),44.6

**CC(=O)COO**

bond,radicals formed,bond dissociation enthalpy (kcal/mol)
C-H,[CH2]C(=O)COO + [H] (hydrogen atom),96.4
O-H,CC(=O)CO[O] + [H] (hydrogen atom),88.3
C-C,[CH3] (methyl radical) + O=[C]COO,85.6
C-O,[CH2]C(C)=O + [O]O,64.2
O-O,CC(=O)C[O] + [OH] (hydroxyl radical),44.8

**CC(=O)NCOO**

bond,radicals formed,bond dissociation enthalpy (kcal/mol)
N-H,CC(=O)[N]COO + [H] (hydrogen atom),108.0
C-H,[CH2]C(=O)NCOO + [H] (hydrogen atom),99.4
C-N,C[C]=O (acetyl radical) + [NH]COO,96.6
C-C,[CH3] (methyl radical) + O=[C]NCOO,89.6
O-H,CC(=O)NCO[O] + [H] (hydrogen atom),87.3
C-O,[CH2]NC(C)=O + [O]O,67.7
O-O,CC(=O)NC[O] + [OH] (hydroxyl radical),45.5

**CC(=O)OCOO**

bond,radicals formed,bond dissociation enthalpy (kcal/mol)
C-H,[CH2]C(=O)OCOO + [H] (hydrogen atom),98.7
C-O,C[C]=O (acetyl radical) + [O]COO,97.6
C-C,[CH3] (methyl radical) + O=[C]OCOO,94.9
O-H,CC(=O)OCO[O] + [H] (hydrogen atom),90.0
C-O,[CH2]OC(C)=O + [O]O,74.0
O-O,CC(=O)OC[O] + [OH] (hydroxyl radical),43.9

**CC(C)(C)COO**

bond,radicals formed,bond dissociation enthalpy (kcal/mol)
C-H,[CH2]C(C)(C)COO + [H] (hydrogen atom),102.5
C-C,[CH3] (methyl radical) + C[C](C)COO,87.3
O-H,CC(C)(C)CO[O] + [H] (hydrogen atom),84.9
C-O,[CH2]C(C)(C)C + [O]O,70.5
O-O,CC(C)(C)C[O] + [OH] (hydroxyl radical),42.7

**CCCOO**

bond,radicals formed,bond dissociation enthalpy (kcal/mol)
C-H,[CH2]CCOO + [H] (hydrogen atom),101.4
C-H,C[CH]COO + [H] (hydrogen atom),99.4
C-C,[CH3] (methyl radical) + [CH2]COO,90.4
O-H,CCCO[O] + [H] (hydrogen atom),85.0
C-O,[CH2]CC + [O]O,70.3
O-O,CCC[O] + [OH] (hydroxyl radical),44.0

**CCOO**

bond,radicals formed,bond dissociation enthalpy (kcal/mol)
C-H,[CH2]COO + [H] (hydrogen atom),102.5
O-H,CCO[O] + [H] (hydrogen atom),84.9
C-O,[CH2]C (ethyl radical) + [O]O,70.0
O-O,CC[O] + [OH] (hydroxyl radical),44.1